Bond dissociation enthalpies, computed (isolated molecules, 298.15 K, some bonds left out, ±0.02 eV)

CC1CCCCC1NC(=O)Nc1cnno1:

bond: radicals formed | bond dissociation enthalpy (eV)
- C-C: [CH3] (methyl radical) + O=C(Nc1cnno1)NC1[CH]CCCC1 | 3.875
- C-N: CC1[CH]CCCC1 + [NH]C(=O)Nc1cnno1 | 4.061
- C-N: CC1CCCCC1[NH] + O=[C]Nc1cnno1 | 4.262
- C-N: CC1CCCCC1N[C]=O + [NH]c1cnno1 | 3.450
- C-H: [CH2]C1CCCCC1NC(=O)Nc1cnno1 + [H] (hydrogen atom) | 4.409
- C-H: C[C]1CCCCC1NC(=O)Nc1cnno1 + [H] (hydrogen atom) | 4.248
- C-H: CC1[CH]CCCC1NC(=O)Nc1cnno1 + [H] (hydrogen atom) | 4.301
- C-H: CC1C[CH]CCC1NC(=O)Nc1cnno1 + [H] (hydrogen atom) | 4.304
- C-H: CC1CC[CH]CC1NC(=O)Nc1cnno1 + [H] (hydrogen atom) | 4.306
- C-H: CC1CCC[CH]C1NC(=O)Nc1cnno1 + [H] (hydrogen atom) | 4.305
- C-H: CC1CCCC[C]1NC(=O)Nc1cnno1 + [H] (hydrogen atom) | 4.160
- N-H: CC1CCCCC1[N]C(=O)Nc1cnno1 + [H] (hydrogen atom) | 4.416
- N-H: CC1CCCCC1NC(=O)[N]c1cnno1 + [H] (hydrogen atom) | 3.926
- C-H: CC1CCCCC1NC(=O)Nc1[c]nno1 + [H] (hydrogen atom) | 5.351

C#Cc1cc(CO)oc1F:

- C-C: [C]#C + OCc1c[c]c(F)o1 | 6.407
- C-C: C#Cc1c[c]oc1F + [CH2]O | 4.733
- C-O: C#Cc1cc([CH2])oc1F + [OH] (hydroxyl radical) | 3.357
- C-F: C#Cc1[c]oc(CO)c1 + [F] (fluorine atom) | 5.663
- C-H: [C]#Cc1cc(CO)oc1F + [H] (hydrogen atom) | 5.588
- C-H: C#Cc1[c]c(CO)oc1F + [H] (hydrogen atom) | 5.244
- C-H: C#Cc1cc([CH]O)oc1F + [H] (hydrogen atom) | 3.548
- O-H: C#Cc1cc(C[O])oc1F + [H] (hydrogen atom) | 4.627

C=CC(OC#N)Oc1ccccc1:

- C-C: [CH]=C (vinyl radical) + N#CO[CH]Oc1ccccc1 | 4.476
- C-O: C=C[CH]Oc1ccccc1 + N#C[O] | 2.321
- C-O: C=CC([O])Oc1ccccc1 + [C]#N | 4.696
- C-O: C=C[CH]OC#N + [O]c1ccccc1 (phenoxy radical) | 2.500
- C-O: C=CC([O])OC#N + [c]1ccccc1 (phenyl radical) | 4.415
- C-H: [CH]=CC(OC#N)Oc1ccccc1 + [H] (hydrogen atom) | 4.885
- C-H: C=[C]C(OC#N)Oc1ccccc1 + [H] (hydrogen atom) | 4.863
- C-H: C=C[C](OC#N)Oc1ccccc1 + [H] (hydrogen atom) | 3.832
- C-H: C=CC(OC#N)Oc1[c]cccc1 + [H] (hydrogen atom) | 4.906
- C-H: C=CC(OC#N)Oc1c[c]ccc1 + [H] (hydrogen atom) | 4.904
- C-H: C=CC(OC#N)Oc1cc[c]cc1 + [H] (hydrogen atom) | 4.938

CSCC(=O)NCC(C)=O:

- C-S: [CH3] (methyl radical) + CC(=O)CNC(=O)C[S] | 3.249
- C-S: C[S] + [CH2]C(=O)NCC(C)=O | 3.064
- C-C: [CH2]SC + CC(=O)CN[C]=O | 3.557
- C-N: CSC[C]=O + CC(=O)C[NH] | 4.311
- C-N: CSCC([NH])=O + [CH2]C(C)=O | 4.034
- C-C: [CH2]NC(=O)CSC + C[C]=O (acetyl radical) | 3.387
- C-C: CSCC(=O)NC[C]=O + [CH3] (methyl radical) | 3.734
- C-H: [CH2]SCC(=O)NCC(C)=O + [H] (hydrogen atom) | 4.127
- C-H: CS[CH]C(=O)NCC(C)=O + [H] (hydrogen atom) | 3.872
- N-H: CSCC(=O)[N]CC(C)=O + [H] (hydrogen atom) | 4.808
- C-H: CSCC(=O)N[CH]C(C)=O + [H] (hydrogen atom) | 3.556
- C-H: [CH2]C(=O)CNC(=O)CSC + [H] (hydrogen atom) | 4.197

O=Cc1ccc2nc(Cc3ccccc3)[nH]c2c1:

- C-C: [CH]=O (formyl radical) + [c]1ccc2nc(Cc3ccccc3)[nH]c2c1 | 4.384
- C-C: O=Cc1ccc2n[c][nH]c2c1 + [CH2]c1ccccc1 (benzyl radical) | 4.275
- C-C: [CH2]c1nc2ccc(C=O)cc2[nH]1 + [c]1ccccc1 (phenyl radical) | 4.008
- C-H: O=[C]c1ccc2nc(Cc3ccccc3)[nH]c2c1 + [H] (hydrogen atom) | 3.946
- C-H: O=Cc1[c]cc2nc(Cc3ccccc3)[nH]c2c1 + [H] (hydrogen atom) | 4.929
- C-H: O=Cc1c[c]c2nc(Cc3ccccc3)[nH]c2c1 + [H] (hydrogen atom) | 4.979
- C-H: O=Cc1ccc2nc([CH]c3ccccc3)[nH]c2c1 + [H] (hydrogen atom) | 3.533
- C-H: O=Cc1ccc2nc(Cc3[c]cccc3)[nH]c2c1 + [H] (hydrogen atom) | 4.886
- C-H: O=Cc1ccc2nc(Cc3c[c]ccc3)[nH]c2c1 + [H] (hydrogen atom) | 4.894
- C-H: O=Cc1ccc2nc(Cc3cc[c]cc3)[nH]c2c1 + [H] (hydrogen atom) | 4.906
- N-H: O=Cc1ccc2c(c1)[N]C(Cc1ccccc1)=N2 + [H] (hydrogen atom) | 4.394
- C-H: O=Cc1[c]c2[nH]c(Cc3ccccc3)nc2cc1 + [H] (hydrogen atom) | 4.966

COC1=CCCC1Br:

- C-O: [CH3] (methyl radical) + [O]C1=CCCC1Br | 2.661
- C-O: C[O] (methoxy radical) + BrC1[C]=CCC1 | 4.618
- C-Br: COC1=CCC[CH]1 + [Br] (bromine atom) | 2.563
- C-H: [CH2]OC1=CCCC1Br + [H] (hydrogen atom) | 4.278
- C-H: COC1=[C]CCC1Br + [H] (hydrogen atom) | 5.005
- C-H: COC1=C[CH]CC1Br + [H] (hydrogen atom) | 3.689
- C-H: COC1=CC[CH]C1Br + [H] (hydrogen atom) | 4.131
- C-H: COC1=CCC[C]1Br + [H] (hydrogen atom) | 3.827

CC#Cc1ncccc1S:

- C-C: [CH3] (methyl radical) + [C]#Cc1ncccc1S | 5.390
- C-C: [C]#CC + Sc1[c]nccc1 | 5.832
- C-S: CC#Cc1[c]cccn1 + [SH] (sulfanyl radical) | 3.896
- C-H: [CH2]C#Cc1ncccc1S + [H] (hydrogen atom) | 3.847
- C-H: CC#Cc1n[c]ccc1S + [H] (hydrogen atom) | 4.670
- C-H: CC#Cc1nc[c]cc1S + [H] (hydrogen atom) | 4.916
- C-H: CC#Cc1ncc[c]c1S + [H] (hydrogen atom) | 4.887
- S-H: CC#Cc1ncccc1[S] + [H] (hydrogen atom) | 3.595

CCC1CCC(C(=O)OC)C1:

- C-C: [CH3] (methyl radical) + [CH2]C1CCC(C(=O)OC)C1 | 3.878
- C-C: [CH2]C (ethyl radical) + COC(=O)C1C[CH]CC1 | 3.717
- C-C: CCC1C[CH]CC1 + CO[C]=O | 3.923
- C-O: CCC1CCC([C]=O)C1 + C[O] (methoxy radical) | 4.341
- C-O: CCC1CCC(C([O])=O)C1 + [CH3] (methyl radical) | 3.776
- C-H: [CH2]CC1CCC(C(=O)OC)C1 + [H] (hydrogen atom) | 4.390
- C-H: C[CH]C1CCC(C(=O)OC)C1 + [H] (hydrogen atom) | 4.280
- C-H: CC[C]1CCC(C(=O)OC)C1 + [H] (hydrogen atom) | 4.140
- C-H: CCC1[CH]CC(C(=O)OC)C1 + [H] (hydrogen atom) | 4.220
- C-H: CCC1C[CH]C(C(=O)OC)C1 + [H] (hydrogen atom) | 4.187
- C-H: CCC1CC[C](C(=O)OC)C1 + [H] (hydrogen atom) | 3.838
- C-H: [CH2]OC(=O)C1CCC(CC)C1 + [H] (hydrogen atom) | 4.303
- C-H: CCC1[CH]C(C(=O)OC)CC1 + [H] (hydrogen atom) | 4.200